Isomers, computed (gas phase, 298.15 K, machine-learned potential, ±0.2 kcal/mol)

**C13H14O**

isomer	enthalpy above the lowest of these (kcal/mol)
O=CC/C=C/c1cccc(C2CC2)c1	0.0
O=CC/C=C\c1cccc(C2CC2)c1	0.5

**C19H21NO3**

isomer	enthalpy above the lowest of these (kcal/mol)
C=Cc1cncc(O[C@]2(C)c3occ(CC(C)=O)c3C[C@@H]2C)c1	0.0
C=Cc1cncc(O[C@]2(C)c3occ(CC(C)=O)c3C[C@H]2C)c1	1.7

**C5H12N2O2S**

isomer	enthalpy above the lowest of these (kcal/mol)
CN(C)C/N=C/S(C)(=O)=O	0.0
CN(C)C/N=C\S(C)(=O)=O	4.5